Isomers, calculated (gas phase, 298.15 K)

C3H6O (±0.2 kcal/mol):

isomer: ΔH relative to the lowest isomer listed (kcal/mol)
propanal, CCC=O: 0.0
methyl vinyl ether, C=COC: 19.4

C3H11NO2SSi (±0.4 kcal/mol):

C[S@@](=O)CO[SiH2]CN: 0.0
CS(=O)(=O)[SiH2]CCN: 6.2

C9H12O2S (±0.2 kcal/mol):

C#CC[C@@H]1CC[C@H]([S@@](C)=O)C1=O: 0.0
C#CC[C@@H]1CC[C@H]([S@](C)=O)C1=O: 0.4
C#CC[C@@H]1CC[C@@H]([S@](C)=O)C1=O: 0.5
C#CC[C@@H]1CC[C@@H]([S@@](C)=O)C1=O: 1.1

C5H7N3O4 (±0.2 kcal/mol):

CCO/C(=N/O)c1nnc(O)o1: 0.0
CCO/C(=N\O)c1nnc(O)o1: 2.6

C5H6O2 (±0.3 kcal/mol):

C=C/C=C/C(=O)O: 0.0
C=CC(=O)CC=O: 15.4
O=C/C=C/CC=O: 17.2
O=C/C=C/C=C/O: 18.9
C=CC(C=O)C=O: 23.5
O=C=C/C=C/CO: 27.8
CO/C=C\C=C=O: 34.8
C#C/C=C/COO: 108.5

C14H24FNO5 (±0.3 kcal/mol):

CC(=O)[C@@H]1C[C@@H]2CCO[C@H](CCO)[C@@]2(F)[C@H](NO)[C@H]1CO: 0.0
CC(=O)[C@@H]1C[C@@H]2CCO[C@@H](CCO)[C@@]2(F)[C@@H](NO)[C@H]1CO: 1.6
CC(=O)[C@@H]1C[C@H]2CCO[C@@H](CCO)[C@@]2(F)[C@@H](NO)[C@@H]1CO: 3.7
CC(=O)[C@@H]1C[C@@H]2CCO[C@H](CCO)[C@@]2(F)[C@H](NO)[C@@H]1CO: 4.1

C6H7N3O4 (±0.2 kcal/mol):

NC(=O)[C@@H]1C(=O)NC(=O)[C@H]1C(N)=O: 0.0
NC(=O)[C@@H]1C(=O)NC(=O)[C@@H]1C(N)=O: 3.8

C8H8FNO4 (±0.6 kcal/mol):

COC(=O)[C@@H](O)c1nc(F)ccc1O: 0.0
O=[N+]([O-])c1ccc(C(O)(O)CF)cc1: 63.2